Bond dissociation enthalpy by substituent (calculated, gas phase, 298.15 K, from a machine-learned potential, ±2 kJ/mol)

| substituent | molecule | product | bond dissociation enthalpy (kJ/mol) |
| --- | --- | --- | --- |
| formyl | CC#CCOC(=O)OCC=O | CC#CCO[C]=O + [O]CC=O | 425.9 |
| cyano | CC#CCOC(=O)OCC#N | CC#CCO[C]=O + N#CC[O] | 426.3 |
| H | CC#CCOC(=O)OC | CC#CCO[C]=O + C[O] | 427.6 |
| ethyl | CC#CCOC(=O)OCCC | CC#CCO[C]=O + CCC[O] | 427.8 |
| methyl | CC#CCOC(=O)OCC | CC#CCO[C]=O + CC[O] | 427.9 |

| substituent | molecule | product | bond dissociation enthalpy (kJ/mol) |
| --- | --- | --- | --- |
| 4-methoxyphenyl | COc1ccc(CC(N)c2ccccc2)cc1 | COc1ccc([CH]C(N)c2ccccc2)cc1 + [H] | 376.5 |
| acetamido | CC(=O)NCC(N)c1ccccc1 | CC(=O)N[CH]C(N)c1ccccc1 + [H] | 386.8 |
| formyl | NC(CC=O)c1ccccc1 | NC([CH]C=O)c1ccccc1 + [H] | 392.3 |
| nitro | NC(C[N+](=O)[O-])c1ccccc1 | NC([CH][N+](=O)[O-])c1ccccc1 + [H] | 410.1 |
| bromo | NC(CBr)c1ccccc1 | NC([CH]Br)c1ccccc1 + [H] | 421.0 |

| substituent | molecule | product | bond dissociation enthalpy (kJ/mol) |
| --- | --- | --- | --- |
| acetyl | CC(=O)CC(N)c1ccc(C)cc1 | [CH2]C(C)=O + Cc1ccc([CH]N)cc1 | 283.0 |
| silyl | Cc1ccc(C(N)C[SiH3])cc1 | Cc1ccc([CH]N)cc1 + [CH2][SiH3] | 288.7 |
| acetoxy | CC(=O)OCC(N)c1ccc(C)cc1 | [CH2]OC(C)=O + Cc1ccc([CH]N)cc1 | 302.7 |
| nitro | Cc1ccc(C(N)C[N+](=O)[O-])cc1 | Cc1ccc([CH]N)cc1 + [CH2][N+](=O)[O-] | 304.8 |
| methylsulfonyl | Cc1ccc(C(N)CS(C)(=O)=O)cc1 | Cc1ccc([CH]N)cc1 + [CH2]S(C)(=O)=O | 317.4 |